**Bond dissociation enthalpy by substituent, computed (gas phase, 298.15 K, ±0.5 kcal/mol)**

substituent	molecule	product	bond dissociation enthalpy (kcal/mol)
isopropyl	CC(C)c1cccc(S)c1	CC(C)c1cc[c]c(S)c1 + [H]	113.1
2-hydroxyethyl	OCCc1cccc(S)c1	OCCc1cc[c]c(S)c1 + [H]	113.2
formyl	O=Cc1cccc(S)c1	O=Cc1cc[c]c(S)c1 + [H]	113.3
fluoro	Fc1cccc(S)c1	Fc1cc[c]c(S)c1 + [H]	113.8
dimethylamino	CN(C)c1cccc(S)c1	CN(C)c1cc[c]c(S)c1 + [H]	114.0

substituent	molecule	product	bond dissociation enthalpy (kcal/mol)
dimethylamino	CN(C)NC(Cl)C(=O)O	CN(C)[NH] + O=C(O)[CH]Cl	61.8
methoxy	CONC(Cl)C(=O)O	CO[NH] + O=C(O)[CH]Cl	62.1
4-methoxyphenyl	COc1ccc(NC(Cl)C(=O)O)cc1	COc1ccc([NH])cc1 + O=C(O)[CH]Cl	66.9
isopropenyl	C=C(C)NC(Cl)C(=O)O	C=C(C)[NH] + O=C(O)[CH]Cl	69.0
difluoromethyl	O=C(O)C(Cl)NC(F)F	O=C(O)[CH]Cl + [NH]C(F)F	82.7

substituent	molecule	product	bond dissociation enthalpy (kcal/mol)
isopropyl	CC(C)c1cccc(C=O)n1	CC(C)c1[c]ccc(C=O)n1 + [H]	113.2
amino	Nc1cccc(C=O)n1	Nc1[c]ccc(C=O)n1 + [H]	113.3
H	O=Cc1ccccn1	O=Cc1cc[c]cn1 + [H]	113.6
fluoro	O=Cc1cccc(F)n1	O=Cc1cc[c]c(F)n1 + [H]	115.5
carboxy	O=Cc1cccc(C(=O)O)n1	O=Cc1cc[c]c(C(=O)O)n1 + [H]	116.3